Heats of reaction (computed, gas phase, 298.15 K, from a machine-learned potential, ±3 kJ/mol)

reaction	reaction enthalpy (kJ/mol)
CC(=O)NCOC(=O)C1(Cl)Sc2cn[nH]c21 + OO = CC(=O)NCOC(=O)C1(Cl)c2[nH]ncc2S1=O + O	-246.3
CC(=O)NCOC(=O)C1(Cl)Sc2cn[nH]c21 + O = CC(=O)O + NCOC(=O)C1(Cl)Sc2cn[nH]c21	8.9
CC(=O)NCOC(=O)C1(Cl)Sc2cn[nH]c21 + ClCl = O=C(CCl)NCOC(=O)C1(Cl)Sc2cn[nH]c21 + Cl	-105.5
CC(=O)NCOC(=O)C1(Cl)Sc2cn[nH]c21 + ClCl = CC(=O)NCOC(=O)C1(Cl)Sc2c(Cl)n[nH]c21 + Cl	-107.2
CC(C)c1ccc(O)cc1 + O[N+](=O)[O-] = CC(C)c1ccc(O)c([N+](=O)[O-])c1 + O	-144.3
CC(C)c1ccc(O)cc1 + ClCl = CC(C)(Cl)c1ccc(O)cc1 + Cl	-131.6
CC(C)c1ccc(O)cc1 + O[N+](=O)[O-] = CC(C)c1ccc(O)cc1[N+](=O)[O-] + O	-115.6
CC(C)c1ccc(O)cc1 + ClCl = CC(CCl)c1ccc(O)cc1 + Cl	-121.6